# Reaction energies (calculated, isolated molecules, 298.15 K, from a machine-learned potential, ±0.6 kcal/mol)

{"reaction": "CC=NCC(F)(F)F + chlorine (ClCl) -> FC(F)(F)CN=CCCl + hydrogen chloride (Cl)", "type": "chlorination of a saturated carbon", "reaction_enthalpy_kcal_per_mol": -25.4}
{"reaction": "CC=NCC(F)(F)F + methane (C) -> C=NCC(F)(F)F + ethane (CC)", "type": "exchange of groups with methane", "reaction_enthalpy_kcal_per_mol": 9.2}
{"reaction": "CC(=O)NCC(=S)CF + methane (C) -> ethane (CC) + O=CNCC(=S)CF", "type": "exchange of groups with methane", "reaction_enthalpy_kcal_per_mol": 11.2}
{"reaction": "CC(=O)NCC(=S)CF + methane (C) -> CCNC(C)=O + FCC=S", "type": "exchange of groups with methane", "reaction_enthalpy_kcal_per_mol": 8.8}
{"reaction": "NCc1cocn1 + methane (C) -> methylamine (CN) + Cc1cocn1", "type": "exchange of groups with methane", "reaction_enthalpy_kcal_per_mol": 4.0}
{"reaction": "NCc1cocn1 + chlorine (ClCl) -> NC(Cl)c1cocn1 + hydrogen chloride (Cl)", "type": "chlorination of a saturated carbon", "reaction_enthalpy_kcal_per_mol": -33.3}